**Conformers (computed, gas phase, atoms numbered as in the SMILES, hydrogens last, from a machine-learned potential, ±0.4 kJ/mol)**

CC(=O)N/C(O)=C/C(=O)CCCO:

| conformer | shape | relative energy (kJ/mol) |
| --- | --- | --- |
| 1 | C1-C2-N4-C5 -178°; C2-N4-C5-O6 -179°; N4-C5-O6-H18 -180°; C5-C7-C8-O9 1°; C7-C8-C10-C11 177°; hydrogen bond O6-H···O9 1.57 Å; hydrogen bond O13-H···O9 2.07 Å | 0.0 |
| 2 | C1-C2-N4-C5 -1°; C2-N4-C5-O6 1°; N4-C5-O6-H18 -180°; C5-C7-C8-O9 0°; C7-C8-C10-C11 -95°; hydrogen bond O6-H···O9 1.48 Å; hydrogen bond O13-H···O9 2.09 Å | 3.2 |
| 3 | C1-C2-N4-C5 -178°; C2-N4-C5-O6 180°; N4-C5-O6-H18 180°; C5-C7-C8-O9 1°; C7-C8-C10-C11 -163°; hydrogen bond O6-H···O9 1.55 Å | 3.5 |
| 4 | C1-C2-N4-C5 177°; C2-N4-C5-O6 -180°; N4-C5-O6-H18 -180°; C5-C7-C8-O9 -1°; C7-C8-C10-C11 174°; hydrogen bond O6-H···O9 1.56 Å | 5.5 |
| 5 | C1-C2-N4-C5 0°; C2-N4-C5-O6 0°; N4-C5-O6-H18 180°; C5-C7-C8-O9 0°; C7-C8-C10-C11 -160°; hydrogen bond O6-H···O9 1.51 Å; hydrogen bond O13-H···O9 2.21 Å | 6.9 |

COC(=O)CS(=O)(=O)C[C@H]1CC[C@H](CO)C1:

| conformer | shape | relative energy (kJ/mol) |
| --- | --- | --- |
| 1 | C1-O2-C3-O4 -3°; O2-C3-C5-S6 -106°; C3-C5-S6-O7 175°; C5-S6-C9-C10 -85°; S6-C9-C10-C11 67° | 0.0 |
| 2 | C1-O2-C3-O4 -3°; O2-C3-C5-S6 -107°; C3-C5-S6-O7 176°; C5-S6-C9-C10 -177°; S6-C9-C10-C11 173° | 1.6 |
| 3 | C1-O2-C3-O4 3°; O2-C3-C5-S6 106°; C3-C5-S6-O7 -176°; C5-S6-C9-C10 176°; S6-C9-C10-C11 70° | 1.8 |
| 4 | C1-O2-C3-O4 2°; O2-C3-C5-S6 112°; C3-C5-S6-O7 -178°; C5-S6-C9-C10 59°; S6-C9-C10-C11 66° | 3.1 |
| 5 | C1-O2-C3-O4 -3°; O2-C3-C5-S6 -108°; C3-C5-S6-O7 49°; C5-S6-C9-C10 -80°; S6-C9-C10-C11 70° | 3.4 |

COC(=O)CS(=O)(=O)C[C@H]1CC[C@@H](CO)C1:

| conformer | shape | relative energy (kJ/mol) |
| --- | --- | --- |
| 1 | C1-O2-C3-O4 3°; O2-C3-C5-S6 105°; C3-C5-S6-O7 -43°; C5-S6-C9-C10 -163°; S6-C9-C10-C11 -179° | 0.0 |
| 2 | C1-O2-C3-O4 -3°; O2-C3-C5-S6 -106°; C3-C5-S6-O7 43°; C5-S6-C9-C10 166°; S6-C9-C10-C11 64° | 0.2 |
| 3 | C1-O2-C3-O4 -3°; O2-C3-C5-S6 -110°; C3-C5-S6-O7 49°; C5-S6-C9-C10 -53°; S6-C9-C10-C11 -177° | 1.5 |
| 4 | C1-O2-C3-O4 2°; O2-C3-C5-S6 108°; C3-C5-S6-O7 -46°; C5-S6-C9-C10 175°; S6-C9-C10-C11 69° | 2.0 |
| 5 | C1-O2-C3-O4 -2°; O2-C3-C5-S6 -110°; C3-C5-S6-O7 50°; C5-S6-C9-C10 -53°; S6-C9-C10-C11 -179° | 3.9 |

Cc1cnc(C[C@H](P(C)C)C(C)(C)c2cc(C(N)=O)c[nH]2)nn1:

| conformer | shape | relative energy (kJ/mol) |
| --- | --- | --- |
| 1 | N4-C5-C6-C7 -55°; C5-C6-C7-P8 75°; C6-C7-P8-C9 29°; C6-C7-C11-C12 -172°; C7-C11-C14-C15 -115° | 0.0 |
| 2 | N4-C5-C6-C7 -143°; C5-C6-C7-P8 -151°; C6-C7-P8-C9 69°; C6-C7-C11-C12 72°; C7-C11-C14-C15 101° | 6.7 |
| 3 | N4-C5-C6-C7 -127°; C5-C6-C7-P8 -153°; C6-C7-P8-C9 69°; C6-C7-C11-C12 -168°; C7-C11-C14-C15 -65° | 8.6 |
| 4 | N4-C5-C6-C7 -46°; C5-C6-C7-P8 -94°; C6-C7-P8-C9 46°; C6-C7-C11-C12 60°; C7-C11-C14-C15 159°; hydrogen bond N21-H···N4 2.16 Å | 19.7 |
| 5 | N4-C5-C6-C7 -46°; C5-C6-C7-P8 -93°; C6-C7-P8-C9 46°; C6-C7-C11-C12 60°; C7-C11-C14-C15 159°; hydrogen bond N21-H···N4 2.16 Å | 19.9 |